**Computed geometry and vibrations (isolated molecules, Å, at the energy minimum)**

NS(=O)(=O)[C@@]12CCCN[C@@H]1C2, C6H12N2O2S

23
NS(=O)(=O)[C@@]12CCCN[C@@H]1C2 C6H12N2O2S
C -0.1478 1.5328 1.0394
N 1.8631 0.8322 -0.3962
H 3.1523 -0.7744 -0.2211
S -2.1354 0.3767 -0.4591
H 1.6205 -2.2678 1.0327
O -2.3866 1.7313 -0.8429
H 2.4201 1.3198 0.2910
C 2.0779 -0.6050 -0.2747
H -2.6494 -1.2618 -1.8560
H -0.6956 -1.3361 1.6379
O -3.0403 -0.3374 0.3855
H 0.1442 1.8863 -1.1045
H -1.9763 0.0533 -2.6545
C -0.5386 0.3020 0.2688
H 0.4512 1.3611 1.9230
H -0.4500 -1.7941 -0.0413
H 1.6866 -0.7066 1.8354
H 1.7188 -1.0844 -1.1889
H -0.8613 2.3404 1.0946
C 1.3623 -1.2137 0.9231
C 0.4902 1.2553 -0.2965
C -0.1459 -1.0849 0.7317
N -1.9600 -0.5250 -1.8272

Frequencies (harmonic, cm-1): 65, 100, 150, 196, 215, 248, 294, 334, 359, 391, 422, 448, 474, 516, 542, 592, 644, 676, 742, 812, 852, 863, 895, 913, 949, 965, 986, 1053, 1062, 1080, 1092, 1113, 1139, 1173, 1201, 1223, 1255, 1269, 1315, 1333, 1371, 1380, 1393, 1403, 1412, 1478, 1484, 1493, 1502, 1506, 1593, 3028, 3035, 3045, 3085, 3099, 3102, 3143, 3159, 3244, 3539, 3541, 3652
Zero-point energy: 5.247 eV
Entropy at 298.15 K (vibrations below 60 cm^-1 counted as 60): 417.0 J/(mol K)
Rotational constants (GHz): 1.856, 0.767, 0.702

NS(=O)(=O)[C@@]12CCCN[C@@H]1OC[C@@H]2CO, C8H16N2O4S

31
NS(=O)(=O)[C@@]12CCCN[C@@H]1OC[C@@H]2CO C8H16N2O4S
H 1.6950 -1.8136 0.8757
O -2.3214 1.2914 1.6465
H 0.4436 0.1343 -2.7302
H -1.1273 -2.3212 -1.2233
C 2.1198 0.2159 -0.8250
H -2.3965 2.4655 -0.6825
C 0.3769 -0.2612 1.6344
C -0.0687 0.7729 -2.0127
H -0.3899 -0.2201 2.4115
H 2.7631 0.8335 -1.4539
H 1.2203 0.3233 1.9983
H 1.2196 -1.4604 -1.2270
C -1.1614 -0.4763 -0.4194
S -1.1348 1.8194 1.0432
H 0.9795 1.9688 -0.5275
N -0.5301 -1.7785 -0.6113
H 0.9125 -2.1858 2.4053
C 0.7613 -1.7253 1.4290
C -0.3284 -2.4623 0.6711
H -1.2526 -2.4859 1.2640
H -1.4691 3.7108 -0.0189
C 0.7629 0.9184 -0.7230
O -0.2287 2.6202 1.8075
H -2.1456 -0.5638 0.0471
O 2.0917 -1.0651 -1.4119
H -0.2996 1.7320 -2.4657
H -0.0316 -3.4898 0.4696
O -1.3267 0.1728 -1.6470
H 2.5830 0.1847 0.1676
N -1.5140 2.7325 -0.2691
C -0.2027 0.4128 0.3776

Frequencies (harmonic, cm-1): 78, 110, 138, 150, 168, 208, 223, 232, 264, 288, 289, 312, 329, 366, 390, 432, 437, 469, 517, 530, 574, 586, 620, 657, 701, 743, 788, 822, 852, 893, 905, 917, 926, 952, 979, 999, 1009, 1034, 1077, 1088, 1100, 1117, 1133, 1141, 1154, 1178, 1183, 1194, 1235, 1255, 1263, 1280, 1308, 1320, 1331, 1355, 1366, 1384, 1386, 1398, 1403, 1414, 1430, 1467, 1492, 1505, 1513, 1517, 1524, 1530, 1583, 2976, 3003, 3046, 3055, 3062, 3064, 3078, 3079, 3103, 3106, 3119, 3141, 3496, 3521, 3524, 3641
Zero-point energy: 7.162 eV
Entropy at 298.15 K (vibrations below 60 cm^-1 counted as 60): 472.3 J/(mol K)
Rotational constants (GHz): 0.852, 0.520, 0.471

NS(=O)(=O)[C@@]12CCN[C@@H](O)[C@@]1(Nc1ccccc1)CC2, C13H19N3O3S

39
NS(=O)(=O)[C@@]12CCN[C@@H](O)[C@@]1(Nc1ccccc1)CC2 C13H19N3O3S
H -1.4487 2.9023 1.5762
C -0.4622 0.9823 -3.1867
H -0.9250 1.2460 -0.7138
H -1.6762 -2.6362 1.2634
H 2.9475 -0.7291 -3.6757
C -1.8810 0.7930 1.5578
C -1.3763 -1.7953 0.6437
C 1.0932 0.7734 0.7912
H -0.3153 1.5556 -5.2373
N -0.5931 0.3093 -0.8909
H 1.8813 -0.7829 -1.4831
H -2.4510 0.9471 0.6423
C 0.0664 -1.7676 0.0615
H 1.4174 -1.8013 2.7159
H -2.5977 0.7179 2.3750
C 0.1633 1.0330 -4.4210
O -0.0552 0.1157 3.8191
H 1.4129 0.5156 2.6976
H 0.9037 2.7535 1.2588
S -0.6145 -0.9904 3.0943
C 1.9873 -0.2487 -3.5485
C -0.9260 1.9810 1.8346
C 0.1307 0.3195 -2.1036
H 1.8785 0.4390 -5.5800
H 0.1679 -2.0678 -0.9755
N 0.5411 -2.1360 3.0980
H -2.1137 -1.6351 -0.1365
H 1.8092 1.0102 0.0054
H 0.7893 -2.3049 0.6644
O 1.8768 0.2923 1.8791
H 0.2333 -3.0268 2.7385
C 1.3936 0.4083 -4.6155
H -0.7152 2.0102 2.9003
H -1.4278 1.4509 -3.0456
O -1.8059 -1.6106 3.5743
C 0.0539 -0.2343 0.3078
C 1.3733 -0.2886 -2.2976
N 0.3130 1.9710 1.0254
C -1.0490 -0.4713 1.3867

Frequencies (harmonic, cm-1): 39, 70, 81, 100, 119, 178, 190, 210, 228, 251, 265, 284, 294, 320, 334, 361, 382, 391, 420, 444, 458, 492, 495, 500, 523, 530, 557, 583, 594, 606, 630, 632, 658, 692, 697, 709, 741, 768, 775, 826, 844, 856, 872, 884, 903, 909, 935, 972, 979, 983, 997, 1014, 1042, 1050, 1053, 1060, 1092, 1104, 1115, 1144, 1159, 1172, 1176, 1183, 1190, 1203, 1216, 1227, 1251, 1260, 1271, 1281, 1292, 1319, 1335, 1350, 1357, 1365, 1387, 1415, 1446, 1468, 1488, 1501, 1506, 1507, 1533, 1535, 1537, 1596, 1636, 1653, 3056, 3068, 3088, 3096, 3104, 3120, 3120, 3156, 3171, 3180, 3183, 3193, 3206, 3212, 3505, 3561, 3587, 3643, 3700
Zero-point energy: 8.865 eV
Entropy at 298.15 K (vibrations below 60 cm^-1 counted as 60): 542.3 J/(mol K)
Rotational constants (GHz): 0.749, 0.206, 0.200

NS(=O)(=O)[C@@]12CCN[C@H](O)[C@@]1(Nc1ccccc1)CC2, C13H19N3O3S

39
NS(=O)(=O)[C@@]12CCN[C@H](O)[C@@]1(Nc1ccccc1)CC2 C13H19N3O3S
H 2.8675 0.7015 2.5334
C 0.3666 1.8305 1.5536
N -0.2668 0.4251 -0.7879
C 0.1020 0.3359 1.6501
H 2.2449 2.8108 1.0356
C -0.5986 -1.4900 0.7424
C -1.2487 -0.4392 1.6853
H 0.1993 -1.8894 -2.0896
H -2.0385 0.1207 1.1861
H -1.2058 -2.8389 -3.8697
N 2.3460 0.5703 3.3994
H -0.4927 2.3538 1.1315
H -0.0953 -2.2697 1.3012
O 2.1537 -0.5389 -1.3876
H -1.2282 -1.9185 -0.0293
C 0.3735 -0.3693 0.2921
H 0.5193 2.2735 2.5356
C -1.0674 -0.1809 -1.7756
H 2.1308 1.4243 3.8916
O 0.1442 -0.0661 4.2236
H -3.8997 0.4690 -3.5301
H -2.5230 1.3985 -1.7156
C -0.7042 -1.3805 -2.3933
C -2.6487 -1.2517 -3.8274
C -2.2295 0.4721 -2.1953
S 1.0145 -0.3214 3.1165
H 1.5505 0.0704 -1.8334
C -3.0069 -0.0543 -3.2182
C 1.6107 2.0218 0.6336
H -1.5939 -0.7645 2.6612
H 1.2808 2.3466 -0.3551
C -1.4982 -1.9078 -3.4049
C 1.8702 -0.4222 -0.0178
H -0.7144 1.2601 -0.4487
H 3.3012 1.0039 0.0740
H 2.3444 -1.2753 0.4609
O 1.4535 -1.6468 2.8165
H -3.2573 -1.6670 -4.6172
N 2.4441 0.8034 0.5723

Frequencies (harmonic, cm-1): 36, 61, 70, 84, 117, 173, 185, 211, 222, 244, 272, 281, 304, 337, 346, 353, 389, 400, 408, 419, 463, 486, 496, 509, 518, 546, 559, 577, 598, 613, 626, 634, 687, 697, 709, 747, 768, 776, 808, 819, 844, 866, 888, 895, 899, 910, 931, 957, 981, 1000, 1003, 1015, 1031, 1037, 1052, 1071, 1102, 1111, 1118, 1133, 1142, 1152, 1172, 1184, 1192, 1203, 1227, 1232, 1247, 1256, 1274, 1276, 1282, 1295, 1324, 1325, 1344, 1361, 1395, 1407, 1444, 1450, 1485, 1494, 1506, 1513, 1521, 1535, 1546, 1601, 1642, 1653, 3030, 3057, 3075, 3083, 3110, 3120, 3121, 3156, 3158, 3186, 3189, 3194, 3206, 3212, 3400, 3539, 3600, 3618, 3728
Zero-point energy: 8.856 eV
Entropy at 298.15 K (vibrations below 60 cm^-1 counted as 60): 545.5 J/(mol K)
Rotational constants (GHz): 0.711, 0.212, 0.201

NS(=O)(=O)[C@@]12CCNCC[C@@H]1N(COc1ccc3c(c1)CC3)CO2, C16H23N3O4S

47
NS(=O)(=O)[C@@]12CCNCC[C@@H]1N(COc1ccc3c(c1)CC3)CO2 C16H23N3O4S
C -0.9349 -1.2881 0.5074
O -3.8622 -1.0088 1.0797
C 1.2542 1.9446 -0.9133
H 0.2948 -3.8260 1.6947
H 1.2894 6.3360 -1.4733
C -1.1350 -2.1315 -0.7473
H -1.9805 -3.5344 2.9817
H 1.2469 -0.7210 -1.0108
H -2.1948 -2.3760 -0.8316
C -0.2982 -3.3981 -0.8583
H 0.1519 0.3719 2.3628
H -0.7821 -5.2060 1.9065
H -0.2321 3.3879 -0.3315
H -0.3463 -3.7413 -1.8919
C -1.4876 -1.8486 1.8378
C 2.9710 2.6344 -2.5062
N 0.4750 -1.0950 0.8596
C -1.7944 -3.3357 1.9267
O 0.6541 1.0323 -0.0927
H 3.2969 5.8588 -2.8409
C 1.2357 4.1425 -1.7588
H -1.4091 -0.3181 0.3258
C 1.2311 -0.2734 -0.0147
H 1.3994 -0.8656 2.7366
C 1.1428 5.5787 -2.2411
O -3.5069 -1.5037 3.4985
H -2.7099 -3.5622 1.3784
H 2.2539 -0.1956 0.3633
N -2.5482 0.5615 2.4815
C 0.6444 3.2084 -0.9381
S -3.0390 -0.9906 2.2510
H 3.8497 2.3917 -3.0878
H -0.8978 -1.4927 -1.6016
N -0.8005 -4.4797 -0.0227
H -2.6017 0.8238 3.4547
C 2.3917 1.6611 -1.6776
H 2.2587 5.3394 -4.1834
C 2.4196 5.2726 -3.1088
C -0.6813 -4.2410 1.4117
H 0.2511 5.8198 -2.8172
H -3.0438 1.1936 1.8702
H 0.7494 -3.1549 -0.6352
C 2.3656 3.8720 -2.5248
H 2.8414 0.6810 -1.6378
O -0.5291 -1.5221 2.8270
H -0.2988 -5.3256 -0.2550
C 0.4455 -0.6764 2.2466

Frequencies (harmonic, cm-1): 15, 23, 33, 67, 75, 93, 107, 125, 161, 169, 188, 196, 212, 215, 246, 265, 285, 292, 306, 316, 332, 349, 362, 387, 410, 413, 418, 475, 488, 504, 510, 522, 554, 562, 585, 601, 637, 648, 703, 717, 736, 765, 771, 800, 817, 825, 834, 860, 880, 885, 898, 916, 929, 938, 942, 946, 991, 1019, 1022, 1042, 1044, 1069, 1084, 1089, 1098, 1099, 1102, 1108, 1133, 1150, 1155, 1190, 1194, 1195, 1199, 1206, 1213, 1220, 1226, 1236, 1243, 1249, 1276, 1293, 1304, 1314, 1330, 1348, 1355, 1361, 1376, 1388, 1391, 1402, 1414, 1428, 1430, 1442, 1468, 1471, 1473, 1486, 1487, 1492, 1504, 1509, 1513, 1524, 1548, 1586, 1645, 1657, 2972, 2985, 3013, 3018, 3021, 3039, 3061, 3064, 3069, 3074, 3076, 3089, 3093, 3098, 3113, 3117, 3127, 3188, 3198, 3216, 3538, 3539, 3655
Zero-point energy: 10.691 eV
Entropy at 298.15 K (vibrations below 60 cm^-1 counted as 60): 634.2 J/(mol K)
Rotational constants (GHz): 0.438, 0.113, 0.099

NS(=O)(=O)[C@@]12CCNCC[C@H]1N(COc1ccc3c(c1)CC3)CO2, C16H23N3O4S

47
NS(=O)(=O)[C@@]12CCNCC[C@H]1N(COc1ccc3c(c1)CC3)CO2 C16H23N3O4S
H 3.7394 -0.7238 -1.3218
H -1.3581 -3.0526 1.6574
C 1.7864 -1.4523 -0.8635
C 2.7776 -0.3121 -1.0151
C 1.1624 -2.6647 1.0176
C -1.1825 -2.0896 1.1819
C 0.4153 -0.9953 -0.3558
N 1.0948 1.4739 -1.7068
C -2.3712 2.6842 1.6211
H -2.7784 4.7550 2.2954
H 1.1369 -3.7431 1.1816
C -1.0619 2.4452 2.0215
H 2.9032 0.1019 -0.0111
S 1.7749 -2.4600 -2.4007
H 0.0893 0.4358 -3.1576
C -0.1067 0.7826 -2.1462
H -2.0446 -1.8179 0.5769
C 2.3573 0.8030 -1.9766
O 2.2410 -2.3412 0.1506
C -2.8016 0.3619 1.6683
C -2.1825 4.1900 1.5810
H 0.6585 -0.2277 0.3922
H 0.1700 -3.7227 -1.5513
H 1.6828 -4.4270 -1.4235
C -0.7016 3.9198 2.0382
H -1.4481 -0.0746 -0.6848
C -3.2789 1.6573 1.4421
H 0.0568 4.2248 1.3191
H -4.3092 1.8168 1.1558
H -0.9093 1.5182 -2.2066
H 0.4456 0.9552 2.5543
H 2.3065 0.4190 -2.9955
O 0.9413 -1.8160 -3.3652
H -0.9921 -1.1892 -1.9686
C -1.4730 0.1292 2.0359
H -2.2737 4.6468 0.5973
O 3.1370 -2.7623 -2.6986
H 1.3091 -2.1467 1.9714
H -3.4704 -0.4821 1.5693
H 3.1513 1.5513 -1.9631
H -0.4504 4.3231 3.0174
H 1.0287 1.7899 -0.7485
C -0.5668 1.1741 2.2426
C -0.6150 -0.4126 -1.3041
N 1.0641 -3.8777 -2.0051
O -1.0177 -1.1544 2.2526
N -0.0365 -2.2133 0.3285

Frequencies (harmonic, cm-1): 18, 20, 45, 52, 66, 110, 112, 139, 144, 174, 189, 197, 220, 232, 249, 269, 277, 306, 316, 327, 350, 356, 384, 404, 422, 433, 440, 448, 498, 505, 518, 531, 546, 586, 591, 614, 627, 681, 690, 705, 716, 742, 768, 779, 790, 812, 836, 859, 881, 893, 902, 912, 927, 930, 940, 956, 960, 1001, 1021, 1026, 1045, 1061, 1084, 1093, 1097, 1100, 1117, 1125, 1133, 1140, 1160, 1179, 1186, 1195, 1198, 1205, 1215, 1218, 1227, 1236, 1243, 1253, 1264, 1281, 1290, 1311, 1332, 1340, 1354, 1368, 1377, 1392, 1395, 1404, 1408, 1414, 1425, 1430, 1460, 1469, 1482, 1486, 1489, 1495, 1500, 1507, 1512, 1514, 1555, 1615, 1643, 1647, 2979, 3005, 3033, 3044, 3046, 3057, 3066, 3070, 3071, 3076, 3097, 3101, 3105, 3115, 3126, 3129, 3135, 3184, 3189, 3199, 3493, 3531, 3608
Zero-point energy: 10.698 eV
Entropy at 298.15 K (vibrations below 60 cm^-1 counted as 60): 628.3 J/(mol K)
Rotational constants (GHz): 0.446, 0.156, 0.137